Computed heats of reaction (isolated molecules, 298.15 K, ±0.5 to 1 kcal/mol)

reaction,type,reaction enthalpy (kcal/mol),Gibbs energy of reaction (kcal/mol)
CC(C)(C)C#[N+][O-] + methane (C) → C#[N+][O-] + neopentane (CC(C)(C)C),exchange of groups with methane,6.3,5.7
CN(C)c1csc(C=O)n1 + hydroxylamine (NO) → CN(C)c1csc(C=NO)n1 + water (O),oxime formation,-13.6,-11.8
Cc1ccc(COCCc2ccccc2)cc1 + nitric acid (O[N+](=O)[O-]) → Cc1ccc(COCCc2ccccc2)cc1[N+](=O)[O-] + water (O),nitration of the aromatic ring with nitric acid,-29.5,-26.9
CC(C)c1cccc(C#N)n1 + chlorine (ClCl) → CC(C)c1nc(C#N)ccc1Cl + hydrogen chloride (Cl),chlorination of the aromatic ring,-27.6,-27.0
C#Cc1ncccc1O + hydrogen ([H][H]) → C=Cc1ncccc1O,hydrogenation of the C#C bond to C=C,-40.4,-31.8